A relaxed molecule, computed positions (Å). Atoms in the order of the SMILES, hydrogens last

atom x y z
O1 1.436 1.677 -0.363
C2 1.075 1.571 0.779
O3 1.280 2.527 1.705
C4 0.344 0.391 1.356
C5 0.177 -0.699 0.342
O6 -0.884 -1.621 0.588
C7 -0.988 -0.735 -0.533
C8 -0.892 -1.355 -1.884
F9 -2.130 -1.840 -2.270
H10 1.742 3.248 1.257
H11 0.890 0.036 2.231
H12 -0.632 0.723 1.713
H13 1.092 -1.160 -0.014
H14 -1.744 0.036 -0.420
H15 -0.578 -0.614 -2.619
H16 -0.190 -2.187 -1.867

Bonds of each atom but hydrogen, with their lengths:
O1: C2 1.202
C2: O1 1.202, O3 1.347, C4 1.503
O3: C2 1.347, H10 0.966
C4: C2 1.503, C5 1.498, H11 1.091, H12 1.091
C5: C4 1.498, O6 1.427, C7 1.457, H13 1.085
O6: C5 1.427, C7 1.433
C7: C5 1.457, O6 1.433, C8 1.490, H14 1.086
C8: C7 1.490, F9 1.385, H15 1.090, H16 1.089
F9: C8 1.385

Double bond: O1=C2

SMILES: O=C(O)C[C@H]1O[C@@H]1CF